## Conformers of Cc1ccncc1CO (computed, gas phase, atoms numbered as in the SMILES, hydrogens last, ±0.1 kcal/mol)

{"conformer": "1", "shape": "C6-C7-C8-O9 110°; C7-C8-O9-H18 -56°", "energy_above_the_lowest_kcal_per_mol": 0.00}
{"conformer": "2", "shape": "C6-C7-C8-O9 -114°; C7-C8-O9-H18 -178°", "energy_above_the_lowest_kcal_per_mol": 1.13}
{"conformer": "3", "shape": "C6-C7-C8-O9 1°; C7-C8-O9-H18 -178°", "energy_above_the_lowest_kcal_per_mol": 1.64}